Heats of reaction, computed (isolated molecules, 298.15 K, ±3 kJ/mol):

{"reaction": "CCNS(=O)(=O)CS + FC(F)F (fluoroform) → O=S(=O)(CS)NCC(F)(F)F + C (methane)", "type": "reverse of the exchange of groups with methane", "heat_of_reaction_kj_per_mol": -26.0}
{"reaction": "O=S(=O)(NCC(F)(F)F)C(S)Cl + Cl (hydrogen chloride) → O=S(=O)(CS)NCC(F)(F)F + ClCl (chlorine)", "type": "reverse of the chlorination of a saturated carbon", "heat_of_reaction_kj_per_mol": 90.9}
{"reaction": "O=S(=O)(CS)NC(Cl)C(F)(F)F + Cl (hydrogen chloride) → O=S(=O)(CS)NCC(F)(F)F + ClCl (chlorine)", "type": "reverse of the chlorination of a saturated carbon", "heat_of_reaction_kj_per_mol": 110.1}
{"reaction": "CC(F)(F)F + CNS(=O)(=O)CS → O=S(=O)(CS)NCC(F)(F)F + C (methane)", "type": "reverse of the exchange of groups with methane", "heat_of_reaction_kj_per_mol": 0.3}
{"reaction": "COC(=O)CC=CC(O)CN → COC(=O)CC=CC(=O)CN + [H][H] (hydrogen)", "type": "reverse of the hydrogenation of the C=O bond", "heat_of_reaction_kj_per_mol": 56.4}
{"reaction": "COC(=O)CC=CC(CN)=NO + O (water) → COC(=O)CC=CC(=O)CN + NO (hydroxylamine)", "type": "reverse of the oxime formation", "heat_of_reaction_kj_per_mol": 44.8}
{"reaction": "COC(=O)CC(O)CC(=O)CN → COC(=O)CC=CC(=O)CN + O (water)", "type": "reverse of the addition of water to the C=C bond", "heat_of_reaction_kj_per_mol": 54.1}
{"reaction": "CC=CC(=O)CN + COC(C)=O (methyl acetate) → COC(=O)CC=CC(=O)CN + C (methane)", "type": "reverse of the exchange of groups with methane", "heat_of_reaction_kj_per_mol": -3.5}